# Vibrations, computed (isolated molecules, harmonic)

## C[C@@H]1CC[C@@H](CCO)[C@@H](N)[C@H]1NO, C9H20N2O2

Harmonic vibrations (cm^-1): 69, 98, 101, 115, 167, 188, 210, 224, 232, 275, 288, 301, 319, 331, 357, 393, 404, 443, 501, 517, 548, 589, 664, 718, 781, 832, 867, 881, 892, 924, 949, 957, 963, 1008, 1020, 1037, 1044, 1071, 1098, 1108, 1112, 1129, 1144, 1169, 1194, 1211, 1223, 1258, 1269, 1284, 1301, 1317, 1332, 1335, 1355, 1376, 1383, 1390, 1393, 1400, 1402, 1410, 1420, 1441, 1481, 1489, 1491, 1502, 1505, 1505, 1527, 1530, 1662, 2971, 2972, 3003, 3009, 3014, 3022, 3025, 3028, 3055, 3065, 3067, 3070, 3074, 3103, 3107, 3487, 3514, 3569, 3571, 3832
Zero-point energy: 789.4 kJ/mol
Entropy at 298.15 K (vibrations below 60 cm^-1 counted as 60): 478.7 J/(mol K)
Rotational constants (GHz): 1.096, 0.584, 0.429

## C[C@@H]1CC[C@@H](CCO)[C@H](N)[C@@H]1NO, C9H20N2O2

Harmonic vibrations (cm^-1): 44, 74, 80, 124, 176, 200, 223, 233, 256, 266, 286, 306, 325, 356, 358, 374, 393, 434, 459, 515, 558, 594, 669, 772, 806, 812, 871, 874, 890, 945, 950, 969, 992, 1012, 1027, 1038, 1054, 1068, 1076, 1092, 1098, 1128, 1145, 1161, 1195, 1217, 1220, 1243, 1277, 1286, 1297, 1312, 1321, 1334, 1343, 1380, 1382, 1382, 1389, 1395, 1404, 1407, 1422, 1432, 1469, 1482, 1495, 1501, 1505, 1513, 1513, 1524, 1660, 2966, 2985, 2997, 3006, 3010, 3014, 3028, 3037, 3056, 3058, 3068, 3074, 3080, 3113, 3118, 3470, 3490, 3529, 3553, 3832
Zero-point energy: 788.8 kJ/mol
Entropy at 298.15 K (vibrations below 60 cm^-1 counted as 60): 481.5 J/(mol K)
Rotational constants (GHz): 1.315, 0.499, 0.403

## CN(C)[C@@H]1C[C@@]2(CC(=O)c3cccc(F)c3[N+](=O)[O-])CNC[C@H]2N1, C16H21FN4O3

Harmonic vibrations (cm^-1): 30, 36, 42, 63, 75, 76, 99, 104, 147, 149, 175, 179, 190, 216, 235, 236, 260, 268, 297, 319, 334, 355, 384, 389, 406, 432, 462, 478, 491, 501, 530, 556, 573, 584, 598, 618, 637, 645, 719, 736, 758, 771, 773, 823, 835, 850, 863, 887, 912, 916, 922, 941, 971, 975, 991, 993, 1022, 1051, 1061, 1069, 1083, 1102, 1107, 1122, 1132, 1142, 1148, 1153, 1162, 1172, 1180, 1194, 1209, 1236, 1255, 1261, 1273, 1275, 1280, 1300, 1321, 1322, 1328, 1333, 1340, 1348, 1378, 1391, 1402, 1407, 1437, 1441, 1460, 1474, 1481, 1490, 1494, 1497, 1504, 1510, 1512, 1516, 1522, 1527, 1611, 1637, 1655, 1737, 2895, 2940, 2949, 2954, 2980, 3032, 3055, 3069, 3088, 3091, 3093, 3102, 3108, 3115, 3136, 3154, 3202, 3219, 3225, 3495, 3549
Zero-point energy: 970.9 kJ/mol
Entropy at 298.15 K (vibrations below 60 cm^-1 counted as 60): 636.7 J/(mol K)
Rotational constants (GHz): 0.609, 0.127, 0.118

## CC#C[C@@H]1CNC1=O, C6H7NO

Harmonic vibrations (cm^-1): 9, 77, 85, 136, 240, 282, 382, 402, 478, 516, 642, 746, 799, 916, 955, 1001, 1055, 1057, 1067, 1165, 1174, 1190, 1199, 1301, 1347, 1401, 1421, 1492, 1493, 1534, 1866, 2321, 3051, 3073, 3093, 3126, 3126, 3133, 3634
Zero-point energy: 310.9 kJ/mol
Entropy at 298.15 K (vibrations below 60 cm^-1 counted as 60): 384.9 J/(mol K)
Rotational constants (GHz): 4.273, 1.149, 0.975

## CN(C)c1ccncc1F, C7H9FN2

Harmonic vibrations (cm^-1): 82, 123, 173, 226, 255, 294, 320, 355, 386, 470, 487, 556, 601, 609, 733, 756, 835, 845, 927, 981, 983, 1082, 1090, 1126, 1175, 1176, 1214, 1235, 1265, 1288, 1326, 1390, 1449, 1451, 1480, 1501, 1508, 1513, 1525, 1554, 1604, 1650, 2978, 2991, 3095, 3102, 3140, 3177, 3186, 3193, 3226
Zero-point energy: 404.9 kJ/mol
Entropy at 298.15 K (vibrations below 60 cm^-1 counted as 60): 387.4 J/(mol K)
Rotational constants (GHz): 2.199, 1.195, 0.811

## COCOC(=O)c1cccc(N)c1, C9H11NO3

Harmonic vibrations (cm^-1): 31, 38, 90, 114, 147, 172, 214, 226, 276, 288, 335, 389, 418, 435, 478, 534, 542, 603, 628, 682, 694, 767, 801, 819, 903, 911, 920, 963, 985, 991, 1014, 1086, 1109, 1132, 1139, 1184, 1185, 1208, 1253, 1271, 1323, 1345, 1348, 1353, 1443, 1482, 1499, 1500, 1514, 1520, 1530, 1639, 1655, 1672, 1775, 3029, 3073, 3100, 3155, 3166, 3174, 3191, 3198, 3232, 3569, 3672
Zero-point energy: 509.2 kJ/mol
Entropy at 298.15 K (vibrations below 60 cm^-1 counted as 60): 461.1 J/(mol K)
Rotational constants (GHz): 1.942, 0.394, 0.355